Geometry, computed (isolated molecules, Å, at the energy minimum)

41
C14H17N7OS2
C 0.0851 2.2088 1.1676
C -0.5726 -1.4848 2.0727
H -0.6852 1.9315 3.7577
C 0.3891 1.9998 3.5790
N -2.6392 -3.5457 -2.7955
H 0.2491 -1.3544 -4.0651
C 0.8874 0.8231 -2.3456
C -0.3650 0.0586 0.0382
H 2.5026 4.6057 -0.3096
H 1.4023 1.1126 -3.2525
N -0.7443 -2.1433 -1.1340
H 1.6668 1.3435 2.1103
H -0.1556 -3.5407 -2.5972
H -0.9705 2.3340 1.4144
H 2.7644 2.9745 0.3080
N 0.3231 -2.3370 1.6618
H -0.0410 -3.8063 4.5125
O -2.0730 0.2544 1.6893
C 0.1917 1.3592 -0.0836
C 0.3416 -0.4316 -2.2137
H 2.3393 2.9241 -2.1518
H 0.8990 1.3999 4.3299
H 0.8203 3.7772 -1.9031
C -1.0801 -0.3215 1.2917
S -1.1826 -1.8002 3.6487
H -0.3108 -2.7678 -0.4664
C -0.1203 -3.1406 3.6683
C 2.0302 3.6375 -0.1531
C -0.2692 -0.8207 -1.0149
H -3.1071 -3.2335 -1.9516
C 1.5108 3.0601 -1.4528
N 0.6724 1.4570 2.2613
C 0.8266 1.7277 -1.2658
N -1.7836 -2.5228 -3.3037
N 0.3532 -1.5256 -3.0782
N 0.5886 -3.3070 2.5863
H 0.6936 3.0448 3.6903
H -3.3331 -3.7439 -3.5007
S 0.6598 3.9298 0.9771
H -2.2090 -1.6052 -3.1873
C -0.5547 -2.5314 -2.5387
SMILES: CN[C@H]1SCCc2cc3c(c(C(=O)c4nncs4)c21)N[C@@H](NN)N3